# Reaction energies, calculated (isolated molecules, 298.15 K, machine-learned potential, ±0.03 eV)

reaction: type | heat of reaction (eV)
C=Cc1cnc(OC(C)=O)cc1[N+](=O)[O-] + O = C=Cc1ccc(OC(C)=O)nc1 + O[N+](=O)[O-]: reverse of the nitration of the aromatic ring with nitric acid | 1.034
CC(=O)Oc1ccc(CCBr)cn1 = C=Cc1ccc(OC(C)=O)nc1 + Br: reverse of the addition of hydrogen bromide to the C=C bond | 0.639
C=C + CC(=O)Oc1ccc(C)cn1 = C=Cc1ccc(OC(C)=O)nc1 + C: reverse of the exchange of groups with methane | -0.289
C=Cc1ccc(OC=O)nc1 + CC = C=Cc1ccc(OC(C)=O)nc1 + C: reverse of the exchange of groups with methane | -0.415
CC(=O)Oc1ccc(C(Br)CBr)cn1 = C=Cc1ccc(OC(C)=O)nc1 + BrBr: reverse of the addition of bromine to the C=C bond | 1.124
C=Cc1ccc(OC(=O)CCl)nc1 + Cl = C=Cc1ccc(OC(C)=O)nc1 + ClCl: reverse of the chlorination of a saturated carbon | 0.982
C=Cc1ccc(OC(C)=O)nc1[N+](=O)[O-] + O = C=Cc1ccc(OC(C)=O)nc1 + O[N+](=O)[O-]: reverse of the nitration of the aromatic ring with nitric acid | 1.090
CC(=O)Oc1ccc(C(C)O)cn1 = C=Cc1ccc(OC(C)=O)nc1 + O: reverse of the addition of water to the C=C bond | 0.428
CS(=O)(=O)c1ccc(CCCl)nc1 = C=Cc1ccc(S(C)(=O)=O)cn1 + Cl: reverse of the addition of hydrogen chloride to the C=C bond | 0.579
CC(O)c1ccc(S(C)(=O)=O)cn1 = C=Cc1ccc(S(C)(=O)=O)cn1 + O: reverse of the addition of water to the C=C bond | 0.474
C=Cc1cc([N+](=O)[O-])c(S(C)(=O)=O)cn1 + O = C=Cc1ccc(S(C)(=O)=O)cn1 + O[N+](=O)[O-]: reverse of the nitration of the aromatic ring with nitric acid | 0.937
CCc1ccc(S(C)(=O)=O)cn1 = C=Cc1ccc(S(C)(=O)=O)cn1 + [H][H]: reverse of the hydrogenation of the C=C bond | 1.238
CS(=O)(=O)c1ccc(C(Br)CBr)nc1 = C=Cc1ccc(S(C)(=O)=O)cn1 + BrBr: reverse of the addition of bromine to the C=C bond | 1.125
CC(Cl)c1ccc(S(C)(=O)=O)cn1 = C=Cc1ccc(S(C)(=O)=O)cn1 + Cl: reverse of the addition of hydrogen chloride to the C=C bond | 0.596
C=Cc1ccc(S(C)(=O)=O)c(Cl)n1 + Cl = C=Cc1ccc(S(C)(=O)=O)cn1 + ClCl: reverse of the chlorination of the aromatic ring | 1.211
C=Cc1ccc(S(=O)(=O)CCl)cn1 + Cl = C=Cc1ccc(S(C)(=O)=O)cn1 + ClCl: reverse of the chlorination of a saturated carbon | 1.006
C=Cc1ccc([N+](=O)[O-])nc1[N+](=O)[O-] + O = C=Cc1ccc([N+](=O)[O-])nc1 + O[N+](=O)[O-]: reverse of the nitration of the aromatic ring with nitric acid | 0.998
CC(Br)c1ccc([N+](=O)[O-])nc1 = C=Cc1ccc([N+](=O)[O-])nc1 + Br: reverse of the addition of hydrogen bromide to the C=C bond | 0.678
CCc1ccc([N+](=O)[O-])nc1 = C=Cc1ccc([N+](=O)[O-])nc1 + [H][H]: reverse of the hydrogenation of the C=C bond | 1.251
O=[N+]([O-])c1ccc(C2CC=CCC2)cn1 = C=Cc1ccc([N+](=O)[O-])nc1 + C=CC=C: reverse of the Diels-Alder reaction with 1,3-butadiene | 1.657
O=[N+]([O-])c1ccc(CCCl)cn1 = C=Cc1ccc([N+](=O)[O-])nc1 + Cl: reverse of the addition of hydrogen chloride to the C=C bond | 0.546
CC(O)c1ccc([N+](=O)[O-])nc1 = C=Cc1ccc([N+](=O)[O-])nc1 + O: reverse of the addition of water to the C=C bond | 0.422
C=Cc1cnc([N+](=O)[O-])cc1[N+](=O)[O-] + O = C=Cc1ccc([N+](=O)[O-])nc1 + O[N+](=O)[O-]: reverse of the nitration of the aromatic ring with nitric acid | 0.962
C=C + Cc1ccc([N+](=O)[O-])nc1 = C=Cc1ccc([N+](=O)[O-])nc1 + C: reverse of the exchange of groups with methane | -0.272
O=C(CCl)Nc1ccc(-c2ccccc2)nc1 + Cl = CC(=O)Nc1ccc(-c2ccccc2)nc1 + ClCl: reverse of the chlorination of a saturated carbon | 1.161
CC(=O)O + Nc1ccc(-c2ccccc2)nc1 = CC(=O)Nc1ccc(-c2ccccc2)nc1 + O: reverse of the hydrolysis of the C(=O)-N bond | -0.074
CC(=O)Nc1cnc(-c2ccccc2)cc1[N+](=O)[O-] + O = CC(=O)Nc1ccc(-c2ccccc2)nc1 + O[N+](=O)[O-]: reverse of the nitration of the aromatic ring with nitric acid | 1.199
CC(=O)Nc1ccc(-c2ccccc2Cl)nc1 + Cl = CC(=O)Nc1ccc(-c2ccccc2)nc1 + ClCl: reverse of the chlorination of the aromatic ring | 1.175
CC(=O)Nc1ccc(-c2ccc([N+](=O)[O-])cc2)nc1 + O = CC(=O)Nc1ccc(-c2ccccc2)nc1 + O[N+](=O)[O-]: reverse of the nitration of the aromatic ring with nitric acid | 1.343
CC(=O)Nc1ccc(-c2ccc(Cl)cc2)nc1 + Cl = CC(=O)Nc1ccc(-c2ccccc2)nc1 + ClCl: reverse of the chlorination of the aromatic ring | 1.285
CC + O=CNc1ccc(-c2ccccc2)nc1 = CC(=O)Nc1ccc(-c2ccccc2)nc1 + C: reverse of the exchange of groups with methane | -0.383
CC + O=CNc1ccc(Br)cn1 = CC(=O)Nc1ccc(Br)cn1 + C: reverse of the exchange of groups with methane | -0.392
CC(=O)O + Nc1ccc(Br)cn1 = CC(=O)Nc1ccc(Br)cn1 + O: reverse of the hydrolysis of the C(=O)-N bond | -0.069
CC(=O)Nc1ncc(Br)cc1Cl + Cl = CC(=O)Nc1ccc(Br)cn1 + ClCl: reverse of the chlorination of the aromatic ring | 1.048
CC(=O)Nc1ncc(Br)cc1[N+](=O)[O-] + O = CC(=O)Nc1ccc(Br)cn1 + O[N+](=O)[O-]: reverse of the nitration of the aromatic ring with nitric acid | 0.948
O=C(CCl)Nc1ccc(Br)cn1 + Cl = CC(=O)Nc1ccc(Br)cn1 + ClCl: reverse of the chlorination of a saturated carbon | 1.131
CC(=O)Nc1ccc(Br)c([N+](=O)[O-])n1 + O = CC(=O)Nc1ccc(Br)cn1 + O[N+](=O)[O-]: reverse of the nitration of the aromatic ring with nitric acid | 1.012
CC(=O)Nc1cc(Cl)c(Br)cn1 + Cl = CC(=O)Nc1ccc(Br)cn1 + ClCl: reverse of the chlorination of the aromatic ring | 1.184
CC(=O)Nc1ccc(Cl)cn1 + Br = CC(=O)Nc1ccc(Br)cn1 + Cl: reverse of the exchange of bromine for chlorine | -0.053
CC(=O)Nc1cnc(C(C)(C)C)c([N+](=O)[O-])c1 + O = CC(=O)Nc1ccc(C(C)(C)C)nc1 + O[N+](=O)[O-]: reverse of the nitration of the aromatic ring with nitric acid | 0.954
CC(=O)Nc1cnc(C(C)(C)C)c(Cl)c1 + Cl = CC(=O)Nc1ccc(C(C)(C)C)nc1 + ClCl: reverse of the chlorination of the aromatic ring | 1.076
CC(=O)O + CC(C)(C)c1ccc(N)cn1 = CC(=O)Nc1ccc(C(C)(C)C)nc1 + O: reverse of the hydrolysis of the C(=O)-N bond | -0.083
CC(=O)Nc1ccc(C(C)(C)C)nc1Cl + Cl = CC(=O)Nc1ccc(C(C)(C)C)nc1 + ClCl: reverse of the chlorination of the aromatic ring | 1.431
CC(=O)Nc1ccc(C(C)(C)C)nc1[N+](=O)[O-] + O = CC(=O)Nc1ccc(C(C)(C)C)nc1 + O[N+](=O)[O-]: reverse of the nitration of the aromatic ring with nitric acid | 1.326
CC + CC(=O)Nc1ccc(C(C)C)nc1 = CC(=O)Nc1ccc(C(C)(C)C)nc1 + C: reverse of the exchange of groups with methane | -0.186
CC(C)(C)c1ccc(NC(=O)CCl)cn1 + Cl = CC(=O)Nc1ccc(C(C)(C)C)nc1 + ClCl: reverse of the chlorination of a saturated carbon | 1.166
CC + CC(C)(C)c1ccc(NC=O)cn1 = CC(=O)Nc1ccc(C(C)(C)C)nc1 + C: reverse of the exchange of groups with methane | -0.379
CC(=O)Nc1cnc(C(C)=O)cc1[N+](=O)[O-] + O = CC(=O)Nc1ccc(C(C)=O)nc1 + O[N+](=O)[O-]: reverse of the nitration of the aromatic ring with nitric acid | 1.159
CC(=O)c1ccc(NC(=O)CCl)cn1 + Cl = CC(=O)Nc1ccc(C(C)=O)nc1 + ClCl: reverse of the chlorination of a saturated carbon | 1.152
CC(=O)Nc1ccc(C(C)=O)nc1Cl + Cl = CC(=O)Nc1ccc(C(C)=O)nc1 + ClCl: reverse of the chlorination of the aromatic ring | 1.393
CC(=O)Nc1ccc(C(C)(O)O)nc1 = CC(=O)Nc1ccc(C(C)=O)nc1 + O: reverse of the hydration of the carbonyl group | 0.171
CC(=O)Nc1ccc(C(C)(O)C#N)nc1 = CC(=O)Nc1ccc(C(C)=O)nc1 + C#N: reverse of the addition of hydrogen cyanide to the carbonyl group | 0.407
CC(=O)Nc1cnc(C(C)=O)cc1Cl + Cl = CC(=O)Nc1ccc(C(C)=O)nc1 + ClCl: reverse of the chlorination of the aromatic ring | 1.267
CC(=O)Nc1ccc(C(=O)CCl)nc1 + Cl = CC(=O)Nc1ccc(C(C)=O)nc1 + ClCl: reverse of the chlorination of a saturated carbon | 1.061
CC(=O)Nc1ccc(C(C)=NO)nc1 + O = CC(=O)Nc1ccc(C(C)=O)nc1 + NO: reverse of the oxime formation | 0.458
CC(=O)O + CC(C)c1ccc(N)cn1 = CC(=O)Nc1ccc(C(C)C)nc1 + O: reverse of the hydrolysis of the C(=O)-N bond | -0.083
CC(=O)Nc1cnc(C(C)C)cc1[N+](=O)[O-] + O = CC(=O)Nc1ccc(C(C)C)nc1 + O[N+](=O)[O-]: reverse of the nitration of the aromatic ring with nitric acid | 1.211
CC + CCc1ccc(NC(C)=O)cn1 = CC(=O)Nc1ccc(C(C)C)nc1 + C: reverse of the exchange of groups with methane | -0.186
CC(=O)Nc1ccc(C(C)CCl)nc1 + Cl = CC(=O)Nc1ccc(C(C)C)nc1 + ClCl: reverse of the chlorination of a saturated carbon | 1.272
CC(=O)Nc1ccc(C(C)(C)Cl)nc1 + Cl = CC(=O)Nc1ccc(C(C)C)nc1 + ClCl: reverse of the chlorination of a saturated carbon | 1.345
CC(=O)Nc1ccc(C(C)C)nc1Cl + Cl = CC(=O)Nc1ccc(C(C)C)nc1 + ClCl: reverse of the chlorination of the aromatic ring | 1.427
CC(=O)Nc1ccc(C(C)C)nc1[N+](=O)[O-] + O = CC(=O)Nc1ccc(C(C)C)nc1 + O[N+](=O)[O-]: reverse of the nitration of the aromatic ring with nitric acid | 1.317
CC(=O)Nc1cnc(C(F)(F)F)cc1Cl + Cl = CC(=O)Nc1ccc(C(F)(F)F)nc1 + ClCl: reverse of the chlorination of the aromatic ring | 1.224
CC + O=CNc1ccc(C(F)(F)F)nc1 = CC(=O)Nc1ccc(C(F)(F)F)nc1 + C: reverse of the exchange of groups with methane | -0.396
CC(=O)Nc1cnc(C(F)(F)F)c(Cl)c1 + Cl = CC(=O)Nc1ccc(C(F)(F)F)nc1 + ClCl: reverse of the chlorination of the aromatic ring | 1.063
O=C(CCl)Nc1ccc(C(F)(F)F)nc1 + Cl = CC(=O)Nc1ccc(C(F)(F)F)nc1 + ClCl: reverse of the chlorination of a saturated carbon | 1.146
CC(=O)Nc1cnc(C(F)(F)F)c([N+](=O)[O-])c1 + O = CC(=O)Nc1ccc(C(F)(F)F)nc1 + O[N+](=O)[O-]: reverse of the nitration of the aromatic ring with nitric acid | 0.844
CC(=O)Nc1ccc(C(F)(F)F)nc1[N+](=O)[O-] + O = CC(=O)Nc1ccc(C(F)(F)F)nc1 + O[N+](=O)[O-]: reverse of the nitration of the aromatic ring with nitric acid | 1.196
CC(=O)O + Nc1ccc(C(F)(F)F)nc1 = CC(=O)Nc1ccc(C(F)(F)F)nc1 + O: reverse of the hydrolysis of the C(=O)-N bond | -0.036
CC(=O)Nc1ccc(C)cn1 + NC=O = CC(=O)Nc1ccc(C(N)=O)cn1 + C: reverse of the exchange of groups with methane | -0.352
CC(=O)Nc1ncc(C(N)=O)cc1[N+](=O)[O-] + O = CC(=O)Nc1ccc(C(N)=O)cn1 + O[N+](=O)[O-]: reverse of the nitration of the aromatic ring with nitric acid | 0.989
CC(=O)Nc1cc([N+](=O)[O-])c(C(N)=O)cn1 + O = CC(=O)Nc1ccc(C(N)=O)cn1 + O[N+](=O)[O-]: reverse of the nitration of the aromatic ring with nitric acid | 0.991
CC(=O)O + NC(=O)c1ccc(N)nc1 = CC(=O)Nc1ccc(C(N)=O)cn1 + O: reverse of the hydrolysis of the C(=O)-N bond | -0.027
CC(=O)Nc1ccc(C(=O)O)cn1 + N = CC(=O)Nc1ccc(C(N)=O)cn1 + O: reverse of the hydrolysis of the C(=O)-N bond | 0.012
CC(=O)Nc1cc(Cl)c(C(N)=O)cn1 + Cl = CC(=O)Nc1ccc(C(N)=O)cn1 + ClCl: reverse of the chlorination of the aromatic ring | 1.165
CC(=O)Nc1ncc(C(N)=O)cc1Cl + Cl = CC(=O)Nc1ccc(C(N)=O)cn1 + ClCl: reverse of the chlorination of the aromatic ring | 1.080
NC(=O)c1ccc(NC(=O)CCl)nc1 + Cl = CC(=O)Nc1ccc(C(N)=O)cn1 + ClCl: reverse of the chlorination of a saturated carbon | 1.130
CC(=O)Nc1ccc(C(C)C)cn1 = CC(=O)Nc1ccc(C2CC2)cn1 + [H][H]: reverse of the opening of the three-membered ring with hydrogen | 1.595
CC + O=CNc1ccc(C2CC2)cn1 = CC(=O)Nc1ccc(C2CC2)cn1 + C: reverse of the exchange of groups with methane | -0.381
CC(=O)O + Nc1ccc(C2CC2)cn1 = CC(=O)Nc1ccc(C2CC2)cn1 + O: reverse of the hydrolysis of the C(=O)-N bond | -0.098
CC(=O)Nc1ncc(C2CC2)cc1Cl + Cl = CC(=O)Nc1ccc(C2CC2)cn1 + ClCl: reverse of the chlorination of the aromatic ring | 1.061
CC(=O)Nc1ccc(C2(Cl)CC2)cn1 + Cl = CC(=O)Nc1ccc(C2CC2)cn1 + ClCl: reverse of the chlorination of a saturated carbon | 1.219
CCCc1ccc(NC(C)=O)nc1 = CC(=O)Nc1ccc(C2CC2)cn1 + [H][H]: reverse of the opening of the three-membered ring with hydrogen | 1.551
CC(=O)Nc1ncc(C2CC2)cc1[N+](=O)[O-] + O = CC(=O)Nc1ccc(C2CC2)cn1 + O[N+](=O)[O-]: reverse of the nitration of the aromatic ring with nitric acid | 1.004
CC(=O)Nc1ccc(C2CC2Cl)cn1 + Cl = CC(=O)Nc1ccc(C2CC2)cn1 + ClCl: reverse of the chlorination of a saturated carbon | 1.184
CN=Cc1ccc(NC(C)=O)cn1 + O = CC(=O)Nc1ccc(C=O)nc1 + CN: reverse of the imine formation with methylamine | 0.211
CC(=O)Nc1ccc(C(=O)O)nc1 + O = CC(=O)Nc1ccc(C=O)nc1 + OO: reverse of the oxidation of the C(=O)-H group with hydrogen peroxide | 3.799
CC(=O)Nc1ccc(CO)nc1 = CC(=O)Nc1ccc(C=O)nc1 + [H][H]: reverse of the hydrogenation of the C=O bond | 0.716
CC(=O)Nc1ccc(C=O)nc1[N+](=O)[O-] + O = CC(=O)Nc1ccc(C=O)nc1 + O[N+](=O)[O-]: reverse of the nitration of the aromatic ring with nitric acid | 1.228
CC(=O)O + Nc1ccc(C=O)nc1 = CC(=O)Nc1ccc(C=O)nc1 + O: reverse of the hydrolysis of the C(=O)-N bond | -0.020
CC(=O)Nc1ccc(C=NO)nc1 + O = CC(=O)Nc1ccc(C=O)nc1 + NO: reverse of the oxime formation | 0.559
O=Cc1ccc(NC(=O)CCl)cn1 + Cl = CC(=O)Nc1ccc(C=O)nc1 + ClCl: reverse of the chlorination of a saturated carbon | 1.148
CC(=O)Nc1cnc(C=O)cc1[N+](=O)[O-] + O = CC(=O)Nc1ccc(C=O)nc1 + O[N+](=O)[O-]: reverse of the nitration of the aromatic ring with nitric acid | 1.134